Bond strengths, calculated (isolated molecules, 298.15 K, some bonds left out, ±0.02 eV):

CB(C)CNC(C)=O

| bond | radicals formed | bond dissociation enthalpy (eV) |
| --- | --- | --- |
| C-H | CB(C)[CH]NC(C)=O + hydrogen atom ([H]) | 3.441 |
| C-C | CB(C)CN[C]=O + methyl radical ([CH3]) | 3.810 |
| C-N | [CH2]B(C)C + CC([NH])=O | 3.833 |
| C-B | C[B]C + [CH2]NC(C)=O | 4.124 |
| C-N | CB(C)C[NH] + acetyl radical (C[C]=O) | 4.139 |
| C-H | [CH2]B(C)CNC(C)=O + hydrogen atom ([H]) | 4.192 |
| C-H | [CH2]C(=O)NCB(C)C + hydrogen atom ([H]) | 4.266 |
| C-B | methyl radical ([CH3]) + C[B]CNC(C)=O | 4.498 |

C#Cc1ccc2c(C=C)c[nH]c2c1

| bond | radicals formed | bond dissociation enthalpy (eV) |
| --- | --- | --- |
| N-H | C#Cc1ccc2c(c1)[N]C=C2C=C + hydrogen atom ([H]) | 3.729 |
| C-H | C#Cc1ccc2c([C]=C)c[nH]c2c1 + hydrogen atom ([H]) | 4.480 |
| C-H | [CH]=Cc1c[nH]c2cc(C#C)ccc12 + hydrogen atom ([H]) | 4.784 |
| C-H | C#Cc1c[c]c2c(C=C)c[nH]c2c1 + hydrogen atom ([H]) | 4.851 |
| C-H | C#Cc1[c]cc2c(C=C)c[nH]c2c1 + hydrogen atom ([H]) | 4.953 |
| C-H | C#Cc1[c]c2[nH]cc(C=C)c2cc1 + hydrogen atom ([H]) | 4.976 |
| C-H | C#Cc1ccc2c(C=C)[c][nH]c2c1 + hydrogen atom ([H]) | 5.180 |
| C-C | C#Cc1ccc2[c]c[nH]c2c1 + vinyl radical ([CH]=C) | 5.359 |
| C-H | [C]#Cc1ccc2c(C=C)c[nH]c2c1 + hydrogen atom ([H]) | 5.560 |
| C-C | [C]#C + C=Cc1c[nH]c2c[c]ccc12 | 6.090 |

COC(=O)CN(C)C(=O)CC#N

| bond | radicals formed | bond dissociation enthalpy (eV) |
| --- | --- | --- |
| C-C | COC(=O)CN(C)[C]=O + [CH2]C#N | 3.378 |
| C-C | CO[C]=O + [CH2]N(C)C(=O)CC#N | 3.740 |
| C-N | [CH2]C(=O)OC + C[N]C(=O)CC#N | 3.750 |
| C-H | COC(=O)[CH]N(C)C(=O)CC#N + hydrogen atom ([H]) | 3.865 |
| C-N | COC(=O)C[N]C(=O)CC#N + methyl radical ([CH3]) | 3.924 |
| C-H | COC(=O)CN(C)C(=O)[CH]C#N + hydrogen atom ([H]) | 4.008 |
| C-H | [CH2]N(CC(=O)OC)C(=O)CC#N + hydrogen atom ([H]) | 4.143 |
| C-N | C[N]CC(=O)OC + N#CC[C]=O | 4.166 |
| C-H | [CH2]OC(=O)CN(C)C(=O)CC#N + hydrogen atom ([H]) | 4.338 |
| C-O | methoxy radical (C[O]) + CN(C[C]=O)C(=O)CC#N | 4.385 |
| C-C | [CH2]C(=O)N(C)CC(=O)OC + [C]#N | 5.005 |

NC(=O)N1CCOC([N+](=O)[O-])C1

| bond | radicals formed | bond dissociation enthalpy (eV) |
| --- | --- | --- |
| C-N | NC(=O)N1C[CH]OCC1 + O=[N+][O-] | 2.547 |
| C-N | N[C]=O + O=[N+]([O-])C1C[N]CCO1 | 3.845 |
| C-H | NC(=O)N1[CH]C([N+](=O)[O-])OCC1 + hydrogen atom ([H]) | 3.898 |
| C-H | NC(=O)N1CCO[C]([N+](=O)[O-])C1 + hydrogen atom ([H]) | 4.001 |
| C-H | NC(=O)N1[CH]COC([N+](=O)[O-])C1 + hydrogen atom ([H]) | 4.028 |
| C-N | amino radical ([NH2]) + O=[C]N1CCOC([N+](=O)[O-])C1 | 4.152 |
| C-H | NC(=O)N1C[CH]OC([N+](=O)[O-])C1 + hydrogen atom ([H]) | 4.324 |
| N-H | [NH]C(=O)N1CCOC([N+](=O)[O-])C1 + hydrogen atom ([H]) | 4.629 |